Bond strengths, computed (gas phase, 298.15 K, from a machine-learned potential, ±0.02 eV)

**O=C(C[N+](=O)[O-])NCCc1ccccc1**

bond	radicals formed	bond dissociation enthalpy (eV)
C-N	[CH2]C(=O)NCCc1ccccc1 + O=[N+][O-]	2.424
C-C	[CH2]NC(=O)C[N+](=O)[O-] + [CH2]c1ccccc1	3.184
C-C	O=[C]NCCc1ccccc1 + [CH2][N+](=O)[O-]	3.753
C-H	O=C(C[N+](=O)[O-])NC[CH]c1ccccc1 + [H]	3.901
C-H	O=C(C[N+](=O)[O-])N[CH]Cc1ccccc1 + [H]	4.080
C-H	O=C([CH][N+](=O)[O-])NCCc1ccccc1 + [H]	4.187
C-N	[NH]C(=O)C[N+](=O)[O-] + [CH2]Cc1ccccc1	4.409
C-N	O=[C]C[N+](=O)[O-] + [NH]CCc1ccccc1	4.425
C-C	[CH2]CNC(=O)C[N+](=O)[O-] + [c]1ccccc1	4.566
N-H	O=C(C[N+](=O)[O-])[N]CCc1ccccc1 + [H]	4.797
C-H	O=C(C[N+](=O)[O-])NCCc1[c]cccc1 + [H]	4.879
C-H	O=C(C[N+](=O)[O-])NCCc1cc[c]cc1 + [H]	4.901
C-H	O=C(C[N+](=O)[O-])NCCc1c[c]ccc1 + [H]	4.903

**O=S(=O)(C#Cc1nc2nccnc2[nH]1)NC1NC2CCCCC2S1**

bond	radicals formed	bond dissociation enthalpy (eV)
N-S	O=[S](=O)C#Cc1nc2nccnc2[nH]1 + [NH]C1NC2CCCCC2S1	3.457
C-N	[NH]S(=O)(=O)C#Cc1nc2nccnc2[nH]1 + [CH]1NC2CCCCC2S1	3.881
C-H	O=S(=O)(C#Cc1nc2nccnc2[nH]1)N[C]1NC2CCCCC2S1 + [H]	3.925
C-H	O=S(=O)(C#Cc1nc2nccnc2[nH]1)NC1NC2CCCC[C]2S1 + [H]	4.029
C-H	O=S(=O)(C#Cc1nc2nccnc2[nH]1)NC1N[C]2CCCCC2S1 + [H]	4.044
N-H	O=S(=O)(C#Cc1nc2nccnc2[nH]1)NC1[N]C2CCCCC2S1 + [H]	4.221
C-H	O=S(=O)(C#Cc1nc2nccnc2[nH]1)NC1NC2CCC[CH]C2S1 + [H]	4.307
C-S	O=[S](=O)NC1NC2CCCCC2S1 + [C]#Cc1nc2nccnc2[nH]1	4.350
C-H	O=S(=O)(C#Cc1nc2nccnc2[nH]1)NC1NC2C[CH]CCC2S1 + [H]	4.390
C-H	O=S(=O)(C#Cc1nc2nccnc2[nH]1)NC1NC2CC[CH]CC2S1 + [H]	4.391
C-H	O=S(=O)(C#Cc1nc2nccnc2[nH]1)NC1NC2[CH]CCCC2S1 + [H]	4.450
N-H	O=S(=O)(C#Cc1nc2nccnc2[nH]1)[N]C1NC2CCCCC2S1 + [H]	4.534
N-H	O=S(=O)(C#CC1=Nc2nccnc2[N]1)NC1NC2CCCCC2S1 + [H]	4.662
C-H	O=S(=O)(C#Cc1nc2n[c]cnc2[nH]1)NC1NC2CCCCC2S1 + [H]	4.795
C-H	O=S(=O)(C#Cc1nc2nc[c]nc2[nH]1)NC1NC2CCCCC2S1 + [H]	4.833
C-C	[C]#CS(=O)(=O)NC1NC2CCCCC2S1 + [c]1nc2nccnc2[nH]1	6.241

**COn1ccnn1**

bond	radicals formed	bond dissociation enthalpy (eV)
N-O	C[O] + C1=CN=N[N]1	2.607
C-O	[CH3] + [O]n1ccnn1	2.744
C-H	[CH2]On1ccnn1 + [H]	4.355
C-H	COn1c[c]nn1 + [H]	5.160
C-H	COn1[c]cnn1 + [H]	5.299

**C=C(C)COC(C)=O**

bond	radicals formed	bond dissociation enthalpy (eV)
C-O	[CH2]C(=C)C + CC([O])=O	3.259
C-H	C=C(C)[CH]OC(C)=O + [H]	3.679
C-H	[CH2]C(=C)COC(C)=O + [H]	3.880
C-C	C=C(C)CO[C]=O + [CH3]	4.076
C-C	C=[C]C + [CH2]OC(C)=O	4.232
C-H	[CH2]C(=O)OCC(=C)C + [H]	4.271
C-O	C=C(C)C[O] + C[C]=O	4.323
C-C	C=[C]COC(C)=O + [CH3]	4.395
C-H	[CH]=C(C)COC(C)=O + [H]	4.877